Enthalpies of homolysis (computed, isolated molecules, 298.15 K, from a machine-learned potential, ±1.9 kJ/mol)

**C#CCCOCNC(C)=O**

bond	radicals formed	enthalpy of homolysis (kJ/mol)
C-C	[C]#C + [CH2]COCNC(C)=O	525.2
C-C	C#C[CH2] + [CH2]OCNC(C)=O	324.8
C-O	C#CC[CH2] + CC(=O)NC[O]	365.7
C-O	C#CCC[O] + [CH2]NC(C)=O	345.9
C-N	C#CCCO[CH2] + CC([NH])=O	401.8
C-N	C#CCCOC[NH] + C[C]=O	407.8
C-C	C#CCCOCN[C]=O + [CH3]	370.3
C-H	[C]#CCCOCNC(C)=O + [H]	558.0
C-H	C#C[CH]COCNC(C)=O + [H]	377.2
C-H	C#CC[CH]OCNC(C)=O + [H]	403.6
C-H	C#CCCO[CH]NC(C)=O + [H]	399.5
N-H	C#CCCOC[N]C(C)=O + [H]	454.6
C-H	C#CCCOCNC([CH2])=O + [H]	411.9

**C#CCCOCOC**

bond	radicals formed	enthalpy of homolysis (kJ/mol)
C-C	[C]#C + [CH2]COCOC	525.6
C-C	C#C[CH2] + [CH2]OCOC	320.0
C-O	C#CC[CH2] + COC[O]	360.2
C-O	C#CCC[O] + [CH2]OC	371.1
C-O	C#CCCO[CH2] + C[O]	371.9
C-O	C#CCCOC[O] + [CH3]	348.7
C-H	[C]#CCCOCOC + [H]	558.0
C-H	C#C[CH]COCOC + [H]	377.7
C-H	C#CC[CH]OCOC + [H]	406.2
C-H	C#CCCO[CH]OC + [H]	406.7
C-H	C#CCCOCO[CH2] + [H]	406.6

**C#CCOCBr**

bond	radicals formed	enthalpy of homolysis (kJ/mol)
C-C	[C]#C + [CH2]OCBr	507.6
C-O	C#C[CH2] + [O]CBr	303.9
C-O	C#CC[O] + [CH2]Br	369.5
C-Br	C#CCO[CH2] + [Br]	293.0
C-H	[C]#CCOCBr + [H]	558.6
C-H	C#C[CH]OCBr + [H]	363.9
C-H	C#CCO[CH]Br + [H]	411.7

**C#CCOCC#N**

bond	radicals formed	enthalpy of homolysis (kJ/mol)
C-C	[C]#C + [CH2]OCC#N	506.8
C-O	C#C[CH2] + N#CC[O]	312.8
C-O	C#CC[O] + [CH2]C#N	319.9
C-C	C#CCO[CH2] + [C]#N	479.5
C-H	[C]#CCOCC#N + [H]	558.6
C-H	C#C[CH]OCC#N + [H]	361.2
C-H	C#CCO[CH]C#N + [H]	370.8